Calculated tautomers (isolated molecules, 298.15 K, from a machine-learned potential, ±2 kJ/mol)

tautomer A                               tautomer B                               ΔH (A to B) (kJ/mol)  ΔG (A to B) (kJ/mol)  B at equilibrium (%)
O=[N+]([O-])C(F)(F)c1nn[nH]n1            O=[N+]([O-])C(F)(F)c1nnn[nH]1            9                     9                     2
C#CC(O)C(=O)OCOC                         C#CC(O)=C(O)OCOC                         79                    81                    <1
C#CC(O)C(=O)OCOC                         C#CC(=O)C(O)OCOC                         57                    56                    <1
CS(=O)(=O)CC(O)=Cc1ccc([N+](=O)[O-])cc1  CS(=O)(=O)CC(=O)Cc1ccc([N+](=O)[O-])cc1  -15                   -17                   >99
CS(=O)(=O)CC(O)=Cc1ccc([N+](=O)[O-])cc1  CS(=O)(=O)C=C(O)Cc1ccc([N+](=O)[O-])cc1  2                     2                     27